**Calculated enthalpies of isomers (gas phase, 298.15 K)**

**C5H11NO3S (±1.9 kJ/mol)**

isomer: relative enthalpy (kJ/mol)
- CS(=O)(=O)C[C@H](N)CC=O: 81
- COCOC(=O)[C@H](N)SC: 73
- NS(=O)(=O)[C@H]1CCCOC1: 58
- NS(=O)(=O)C1CCOCC1: 54
- CSCOC(=O)[C@H](N)CO: 36
- CO[C@](O)(CSC)C(N)=O: 0

**C8H12OSi (±0.8 kJ/mol)**

- C#CC/C=C\[C@H]([SiH3])OC=C: 7
- C#CC/C=C/[C@H]([SiH3])OC=C: 0

**C7H11NO2Si (±2 kJ/mol)**

- C=C/C=C(\NC(C)=O)C(=O)[SiH3]: 208
- C[Si](C)(C)c1cc(C=O)on1: 166
- C[Si](C)(C)c1cc(C=O)no1: 159
- OC(O)([SiH3])Cc1ccncc1: 153
- O=C(C[SiH3])NCc1ccco1: 148
- O=C1NC(=O)[C@H](C2CC2)[C@H]1[SiH3]: 111
- C=CC[C@H]1C(=O)NC(=O)[C@@H]1[SiH3]: 81
- OC[SiH2]OCc1ccncc1: 80
- COCO[SiH2]c1ccncc1: 78
- C=C(C)[C@H]1C(=O)NC(=O)[C@@H]1[SiH3]: 74
- CC(=O)N[SiH2]Cc1ccco1: 27
- Nc1ccc([SiH2]OCO)cc1: 0

**C7H12F3NO2SSi (±1 kJ/mol)**

- C[Si](C)(C)[C@H]1S[C@@]1(OC(F)(F)F)C(N)=O: 2
- C[Si](C)(C)[C@H]1S[C@]1(OC(F)(F)F)C(N)=O: 0

**C15H24N4S (±1.3 kJ/mol)**

- c1nnncc1CS[C@H]1C[C@H]2CCCC[C@@H]2CCCN1: 14
- c1nnncc1CS[C@H]1C[C@@H]2CCCC[C@@H]2CCCN1: 12
- c1nnncc1CS[C@H]1C[C@@H]2CCCC[C@H]2CCCN1: 1
- c1nnncc1CS[C@H]1C[C@H]2CCCC[C@H]2CCCN1: 0

**C6H12N2O3 (±0.9 kJ/mol)**

- NC(=O)[C@H]1NCOC[C@H]1CO: 2
- NC(=O)[C@H]1NCOC[C@@H]1CO: 0